# Electron affinities of radicals, computed (isolated molecules, 298.15 K, ±2 kJ/mol)

| radical | anion | electron affinity (kJ/mol) |
| --- | --- | --- |
| [N-]=[N+]=NC(=O)[CH]C[N+](=O)[O-] | [N-]=[N+]=NC(=O)[CH-]C[N+](=O)[O-] | 289 |